## Calculated effects of one substituent (gas phase, 298.15 K, ±0.6 kcal/mol)

### Bond dissociation enthalpy

| substituent | molecule | product | bond dissociation enthalpy (kcal/mol) |
| --- | --- | --- | --- |
| trimethylsilyl | COC(=O)C(C[Si](C)(C)C)(OC)OC | CO[C](OC)C(=O)OC + [CH2][Si](C)(C)C | 78.4 |
| acetoxy | COC(=O)C(COC(C)=O)(OC)OC | CO[C](OC)C(=O)OC + [CH2]OC(C)=O | 78.2 |
| H | COC(=O)C(C)(OC)OC | CO[C](OC)C(=O)OC + [CH3] | 79.8 |
| ethynyl | C#CCC(OC)(OC)C(=O)OC | C#C[CH2] + CO[C](OC)C(=O)OC | 67.7 |
| methylthio | COC(=O)C(CSC)(OC)OC | CO[C](OC)C(=O)OC + [CH2]SC | 71.8 |
| vinyl | C=CCC(OC)(OC)C(=O)OC | [CH2]C=C + CO[C](OC)C(=O)OC | 64.2 |

### Deprotonation enthalpy

| substituent | molecule | product | deprotonation enthalpy (kcal/mol) |
| --- | --- | --- | --- |
| 2-furyl | CN(Cc1ccc(F)cc1)C(=O)Cc1ccco1 | CN(Cc1ccc(F)cc1)C(=O)[CH-]c1ccco1 | 351.8 |
| allyl | C=CCCC(=O)N(C)Cc1ccc(F)cc1 | C=CC[CH-]C(=O)N(C)Cc1ccc(F)cc1 | 365.2 |
| methylthio | CSCC(=O)N(C)Cc1ccc(F)cc1 | CS[CH-]C(=O)N(C)Cc1ccc(F)cc1 | 358.7 |
| silyl | CN(Cc1ccc(F)cc1)C(=O)C[SiH3] | CN(Cc1ccc(F)cc1)C(=O)[CH-][SiH3] | 354.3 |
| fluoro | CN(Cc1ccc(F)cc1)C(=O)CF | CN(Cc1ccc(F)cc1)C(=O)[CH-]F | 367.4 |
| H | CC(=O)N(C)Cc1ccc(F)cc1 | [CH2-]C(=O)N(C)Cc1ccc(F)cc1 | 369.6 |